Heats of reaction (calculated, gas phase, 298.15 K, ±1 kcal/mol)

reaction: type, reaction enthalpy (kcal/mol)
- c1ccc(-c2c[nH]c3cc(C4CC4)ccc23)cc1 + nitric acid (O[N+](=O)[O-]) -> O=[N+]([O-])c1ccccc1-c1c[nH]c2cc(C3CC3)ccc12 + water (O): nitration of the aromatic ring with nitric acid, -26.7
- c1ccc(-c2c[nH]c3cc(C4CC4)ccc23)cc1 + chlorine (ClCl) -> Clc1cc2c(-c3ccccc3)c[nH]c2cc1C1CC1 + hydrogen chloride (Cl): chlorination of the aromatic ring, -29.1
- c1ccc(-c2c[nH]c3cc(C4CC4)ccc23)cc1 + nitric acid (O[N+](=O)[O-]) -> O=[N+]([O-])c1cccc(-c2c[nH]c3cc(C4CC4)ccc23)c1 + water (O): nitration of the aromatic ring with nitric acid, -31.3
- c1ccc(-c2c[nH]c3cc(C4CC4)ccc23)cc1 + chlorine (ClCl) -> ClC1CC1c1ccc2c(-c3ccccc3)c[nH]c2c1 + hydrogen chloride (Cl): chlorination of a saturated carbon, -28.1